**Computed bonds broken and formed (isolated molecules, 298.15 K, bond dissociation enthalpies in kcal/mol, machine-learned potential, ±0.5 kcal/mol)**

Oc1ncoc1Cl + ClCl -> Cl + Oc1nc(Cl)oc1Cl; broken H-C in Oc1ncoc1Cl 119.3, Cl-Cl in ClCl 57.8; formed H-Cl in Cl 103.0, C-Cl in Oc1nc(Cl)oc1Cl 99.3; ΔH 177.1 - 202.3 = -25.2 kcal/mol